## Conformers, computed (gas phase, atoms numbered as in the SMILES, hydrogens last, from a machine-learned potential, ±0.4 kJ/mol)

### C[C@H]1CC[C@](Br)(S(N)(=O)=O)CNC1

| conformer | shape | ΔE (kJ/mol) |
| --- | --- | --- |
| 1 | C4-C5-S7-N8 174°; C5-S7-N8-H22 -104° | 0.0 |
| 2 | C4-C5-S7-N8 56°; C5-S7-N8-H22 -125° | 1.5 |
| 3 | C4-C5-S7-N8 173°; C5-S7-N8-H22 135° | 1.7 |
| 4 | C4-C5-S7-N8 62°; C5-S7-N8-H22 -132° | 3.1 |
| 5 | C4-C5-S7-N8 62°; C5-S7-N8-H22 100° | 3.9 |

### C[C@H]1CC[C@@](Br)(S(N)(=O)=O)CNC1

| conformer | shape | ΔE (kJ/mol) |
| --- | --- | --- |
| 1 | C4-C5-S7-N8 -66°; C5-S7-N8-H22 -62° | 0.0 |
| 2 | C4-C5-S7-N8 -178°; C5-S7-N8-H22 -134° | 1.3 |
| 3 | C4-C5-S7-N8 -61°; C5-S7-N8-H22 127° | 6.4 |
| 4 | C4-C5-S7-N8 -179°; C5-S7-N8-H22 -125° | 6.9 |
| 5 | C4-C5-S7-N8 -62°; C5-S7-N8-H22 127° | 7.2 |

### COC(=O)/C=C/C=C/C=C\[Si](C)(C)C

| conformer | shape | ΔE (kJ/mol) |
| --- | --- | --- |
| 1 | C1-O2-C3-O4 0°; O2-C3-C5-C6 180°; C5-C6-C7-C8 -180°; C7-C8-C9-C10 -180°; C9-C10-Si11-C12 180° | 0.0 |
| 2 | C1-O2-C3-O4 0°; O2-C3-C5-C6 -178°; C5-C6-C7-C8 -179°; C7-C8-C9-C10 -179°; C9-C10-Si11-C12 60° | 0.1 |
| 3 | C1-O2-C3-O4 0°; O2-C3-C5-C6 0°; C5-C6-C7-C8 -180°; C7-C8-C9-C10 -180°; C9-C10-Si11-C12 -180° | 2.7 |

### COC(=O)/C=C/C=C\C=C\[Si](C)(C)C

| conformer | shape | ΔE (kJ/mol) |
| --- | --- | --- |
| 1 | C1-O2-C3-O4 0°; O2-C3-C5-C6 -180°; C5-C6-C7-C8 -180°; C7-C8-C9-C10 -180°; C9-C10-Si11-C12 0° | 0.0 |
| 2 | C1-O2-C3-O4 0°; O2-C3-C5-C6 1°; C5-C6-C7-C8 -179°; C7-C8-C9-C10 179°; C9-C10-Si11-C12 -122° | 2.9 |
| 3 | C1-O2-C3-O4 0°; O2-C3-C5-C6 -180°; C5-C6-C7-C8 173°; C7-C8-C9-C10 -41°; C9-C10-Si11-C12 -120° | 12.9 |
| 4 | C1-O2-C3-O4 0°; O2-C3-C5-C6 180°; C5-C6-C7-C8 -38°; C7-C8-C9-C10 174°; C9-C10-Si11-C12 3° | 14.0 |

### Oc1cc(F)[nH]n1

| conformer | shape | ΔE (kJ/mol) |
| --- | --- | --- |
| 1 | H8-O1-C2-C3 179° | 0.0 |
| 2 | H8-O1-C2-C3 1° | 14.3 |

### CS[C@H]1CCC=C[C@H]1C=O

| conformer | shape | ΔE (kJ/mol) |
| --- | --- | --- |
| 1 | C1-S2-C3-C4 180°; C7-C8-C9-O10 -105° | 0.0 |
| 2 | C1-S2-C3-C4 73°; C7-C8-C9-O10 -13° | 5.9 |
| 3 | C1-S2-C3-C4 68°; C7-C8-C9-O10 -97° | 7.4 |
| 4 | C1-S2-C3-C4 -84°; C7-C8-C9-O10 -3° | 9.1 |
| 5 | C1-S2-C3-C4 -40°; C7-C8-C9-O10 24° | 11.9 |